Computed bond dissociation enthalpy by substituent (isolated molecules, 298.15 K, ±0.5 kcal/mol)

substituent	molecule	product	bond dissociation enthalpy (kcal/mol)
tert-butyl	CN(CCN)C(=O)CC(C)(C)C	C[N]CCN + CC(C)(C)C[C]=O	88.8
methoxy	COCC(=O)N(C)CCN	COC[C]=O + C[N]CCN	89.5
methyl	CCC(=O)N(C)CCN	CC[C]=O + C[N]CCN	89.9
methylthio	CSCC(=O)N(C)CCN	CSC[C]=O + C[N]CCN	91.2
ethynyl	C#CCC(=O)N(C)CCN	C#CC[C]=O + C[N]CCN	91.7
methoxycarbonyl	COC(=O)CC(=O)N(C)CCN	COC(=O)C[C]=O + C[N]CCN	92.6
cyano	CN(CCN)C(=O)CC#N	C[N]CCN + N#CC[C]=O	93.3
carbamoyl	CN(CCN)C(=O)CC(N)=O	C[N]CCN + NC(=O)C[C]=O	94.2

substituent	molecule	product	bond dissociation enthalpy (kcal/mol)
carbamoyl	NC(=O)CSCC(F)(F)F	NC(=O)C[S] + [CH2]C(F)(F)F	74.2
amino	NCSCC(F)(F)F	NC[S] + [CH2]C(F)(F)F	74.9
mercapto	FC(F)(F)CSCS	[CH2]C(F)(F)F + [S]CS	75.5
chloro	FC(F)(F)CSCCl	[CH2]C(F)(F)F + [S]CCl	75.9
carboxy	O=C(O)CSCC(F)(F)F	O=C(O)C[S] + [CH2]C(F)(F)F	75.9
vinyl	C=CCSCC(F)(F)F	C=CC[S] + [CH2]C(F)(F)F	76.6
4-chlorophenyl	FC(F)(F)CSCc1ccc(Cl)cc1	[CH2]C(F)(F)F + [S]Cc1ccc(Cl)cc1	77.0
methylsulfonyl	CS(=O)(=O)CSCC(F)(F)F	CS(=O)(=O)C[S] + [CH2]C(F)(F)F	77.1

substituent	molecule	product	bond dissociation enthalpy (kcal/mol)
silyl	CC(=O)NC1C=C([SiH3])C1	CC(=O)NC1[C]=C([SiH3])C1 + [H]	110.5
acetyl	CC(=O)NC1C=C(C(C)=O)C1	CC(=O)NC1[C]=C(C(C)=O)C1 + [H]	111.4
4-methylphenyl	CC(=O)NC1C=C(c2ccc(C)cc2)C1	CC(=O)NC1[C]=C(c2ccc(C)cc2)C1 + [H]	111.7
4-fluorophenyl	CC(=O)NC1C=C(c2ccc(F)cc2)C1	CC(=O)NC1[C]=C(c2ccc(F)cc2)C1 + [H]	111.7
H	CC(=O)NC1C=CC1	CC(=O)NC1[C]=CC1 + [H]	111.7
propynyl	CC#CC1=CC(NC(C)=O)C1	CC#CC1=[C]C(NC(C)=O)C1 + [H]	112.2
bromo	CC(=O)NC1C=C(Br)C1	CC(=O)NC1[C]=C(Br)C1 + [H]	114.2